Calculated conformers (isolated molecules, atoms numbered as in the SMILES, hydrogens last, from a machine-learned potential, ±0.1 kcal/mol):

**C#CCC(=O)C(=O)C1CCC1**

conformer: shape | ΔE (kcal/mol)
1: C2-C3-C4-O5 1°; C3-C4-C6-O7 0°; C4-C6-C8-C9 -178° | 0.00
2: C2-C3-C4-O5 -115°; C3-C4-C6-O7 27°; C4-C6-C8-C9 172° | 0.00
3: C2-C3-C4-O5 3°; C3-C4-C6-O7 1°; C4-C6-C8-C9 -178° | 0.38

**C=CO[C@@H](/C=C\c1ccc(N)cc1)S(C)(=O)=O**

1: C1-C2-O3-C4 -1°; C2-O3-C4-C5 82°; O3-C4-C5-C6 -129°; C5-C6-C7-C8 -44°; C9-C10-N11-H26 26° | 0.00
2: C1-C2-O3-C4 -3°; C2-O3-C4-C5 83°; O3-C4-C5-C6 -132°; C5-C6-C7-C8 139°; C9-C10-N11-H26 -158° | 0.52
3: C1-C2-O3-C4 -175°; C2-O3-C4-C5 73°; O3-C4-C5-C6 -129°; C5-C6-C7-C8 -42°; C9-C10-N11-H26 26° | 1.93
4: C1-C2-O3-C4 -175°; C2-O3-C4-C5 73°; O3-C4-C5-C6 -128°; C5-C6-C7-C8 -43°; C9-C10-N11-H26 26° | 1.93

**N#Cc1cc(CO)cc(C(=O)Oc2cncs2)c1**

1: C4-C5-C6-O7 -4°; C5-C6-O7-H22 180°; C8-C9-C10-O11 0°; C9-C10-O12-C13 180°; C10-O12-C13-C14 180° | 0.00
2: C4-C5-C6-O7 30°; C5-C6-O7-H22 69°; C8-C9-C10-O11 0°; C9-C10-O12-C13 -180°; C10-O12-C13-C14 2° | 1.45
3: C4-C5-C6-O7 -9°; C5-C6-O7-H22 176°; C8-C9-C10-O11 0°; C9-C10-O12-C13 179°; C10-O12-C13-C14 2° | 1.47
4: C4-C5-C6-O7 -141°; C5-C6-O7-H22 65°; C8-C9-C10-O11 -179°; C9-C10-O12-C13 179°; C10-O12-C13-C14 -2° | 1.76

**C[C@@H](c1c(F)c(C=O)c([N+](=O)[O-])n1C)[C@H](O)Sc1cccc(Cl)c1**

1: C1-C2-C3-C4 -128°; C4-C6-C7-O8 -14°; C6-C9-N10-O11 -21°; C1-C2-C15-O16 -60°; C2-C15-O16-H34 178° | 0.00
2: C1-C2-C3-C4 40°; C4-C6-C7-O8 -10°; C6-C9-N10-O11 162°; C1-C2-C15-O16 -175°; C2-C15-O16-H34 -180° | 1.80
3: C1-C2-C3-C4 38°; C4-C6-C7-O8 -9°; C6-C9-N10-O11 -15°; C1-C2-C15-O16 -174°; C2-C15-O16-H34 180° | 2.16
4: C1-C2-C3-C4 47°; C4-C6-C7-O8 -8°; C6-C9-N10-O11 161°; C1-C2-C15-O16 -60°; C2-C15-O16-H34 176° | 2.34
5: C1-C2-C3-C4 53°; C4-C6-C7-O8 -11°; C6-C9-N10-O11 -21°; C1-C2-C15-O16 -49°; C2-C15-O16-H34 -56° | 3.57

**C[Si](C)(C)[C@@H]1CCCCO1**

1: C1-Si2-C5-C6 -60°; Si2 on C5 equatorial | 0.00
2: C1-Si2-C5-C6 166°; Si2 on C5 axial | 3.69
3: C1-Si2-C5-C6 -175° | 5.27

**COC(=O)[C@@H](C)OS(C)(=O)=O**

1: C1-O2-C3-O4 -1°; O2-C3-C5-C6 78°; C3-C5-O7-S8 71°; C5-O7-S8-C9 -117° | 0.00
2: C1-O2-C3-O4 3°; O2-C3-C5-C6 -98°; C3-C5-O7-S8 72°; C5-O7-S8-C9 -129° | 1.91